**Enthalpies of homolysis (computed, gas phase, 298.15 K, ±2 kJ/mol)**

COC1CC(C(C)=O)C(=O)O1

bond: radicals formed, enthalpy of homolysis (kJ/mol)
C-H: COC1[CH]C(C(C)=O)C(=O)O1 + [H], 428.5
C-H: CO[C]1CC(C(C)=O)C(=O)O1 + [H], 414.3
C-H: [CH2]OC1CC(C(C)=O)C(=O)O1 + [H], 411.0
C-H: [CH2]C(=O)C1CC(OC)OC1=O + [H], 403.4
C-O: C[O] + CC(=O)C1C[CH]OC1=O, 388.7
C-H: COC1C[C](C(C)=O)C(=O)O1 + [H], 376.4
C-C: COC1CC([C]=O)C(=O)O1 + [CH3], 370.3
C-O: [CH3] + CC(=O)C1CC([O])OC1=O, 357.9
C-C: COC1C[CH]C(=O)O1 + C[C]=O, 329.4

CC(C)(C)CNC(=O)CCN

N-H: CC(C)(C)C[N]C(=O)CCN + [H], 451.8
C-H: [CH2]C(C)(C)CNC(=O)CCN + [H], 428.7
N-H: CC(C)(C)CNC(=O)CC[NH] + [H], 419.4
C-N: [CH2]C(C)(C)C + [NH]C(=O)CCN, 412.3
C-N: CC(C)(C)C[NH] + NCC[C]=O, 410.9
C-H: CC(C)(C)CNC(=O)[CH]CN + [H], 402.4
C-H: CC(C)(C)[CH]NC(=O)CCN + [H], 392.8
C-H: CC(C)(C)CNC(=O)C[CH]N + [H], 386.6
C-C: CC(C)(C)CN[C]=O + [CH2]CN, 378.3
C-C: [CH3] + C[C](C)CNC(=O)CCN, 370.5
C-N: [CH2]CC(=O)NCC(C)(C)C + [NH2], 367.7
C-C: [CH2]C(=O)NCC(C)(C)C + [CH2]N, 341.3
C-C: C[C](C)C + [CH2]NC(=O)CCN, 338.4

C=C(C)C=C(C)O

C-C: C=[C]C + [CH]=C(C)O, 478.7
C-H: [CH]=C(C)C=C(C)O + [H], 454.8
C-O: C=C(C)C=[C]C + [OH], 454.3
C-H: C=C(C)[C]=C(C)O + [H], 442.8
C-C: C=C(C)C=[C]O + [CH3], 427.4
C-C: C=[C]C=C(C)O + [CH3], 376.0
C-H: [CH2]C(=C)C=C(C)O + [H], 373.4
C-H: [CH2]C(O)=CC(=C)C + [H], 359.3
O-H: C=C(C)C=C(C)[O] + [H], 318.4

O=C(Nc1ccccc1)NS(=O)(=O)c1nnsc1OC(F)(F)F

C-F: O=C(Nc1ccccc1)NS(=O)(=O)c1nnsc1O[C](F)F + [F], 535.0
C-H: O=C(Nc1[c]cccc1)NS(=O)(=O)c1nnsc1OC(F)(F)F + [H], 476.8
C-H: O=C(Nc1cc[c]cc1)NS(=O)(=O)c1nnsc1OC(F)(F)F + [H], 475.7
C-H: O=C(Nc1c[c]ccc1)NS(=O)(=O)c1nnsc1OC(F)(F)F + [H], 472.2
C-N: [NH]C(=O)NS(=O)(=O)c1nnsc1OC(F)(F)F + [c]1ccccc1, 470.1
C-O: O=C(Nc1ccccc1)NS(=O)(=O)c1[c]snn1 + [O]C(F)(F)F, 448.8
N-H: O=C([N]S(=O)(=O)c1nnsc1OC(F)(F)F)Nc1ccccc1 + [H], 447.0
C-N: O=[C]Nc1ccccc1 + [NH]S(=O)(=O)c1nnsc1OC(F)(F)F, 411.1
N-H: O=C([N]c1ccccc1)NS(=O)(=O)c1nnsc1OC(F)(F)F + [H], 405.7
C-N: O=[C]NS(=O)(=O)c1nnsc1OC(F)(F)F + [NH]c1ccccc1, 370.8
C-S: O=C(Nc1ccccc1)N[S](=O)=O + FC(F)(F)Oc1[c]nns1, 355.9
N-S: [NH]C(=O)Nc1ccccc1 + O=[S](=O)c1nnsc1OC(F)(F)F, 336.0
C-O: [O]c1snnc1S(=O)(=O)NC(=O)Nc1ccccc1 + F[C](F)F, 313.3

CC(=O)OCOC(=O)C(O)C(C)=O

O-H: CC(=O)OCOC(=O)C([O])C(C)=O + [H], 454.6
C-H: CC(=O)O[CH]OC(=O)C(O)C(C)=O + [H], 423.1
C-H: [CH2]C(=O)OCOC(=O)C(O)C(C)=O + [H], 419.1
C-O: C[C]=O + CC(=O)C(O)C(=O)OC[O], 403.8
C-H: [CH2]C(=O)C(O)C(=O)OCOC(C)=O + [H], 402.4
C-C: [CH3] + CC(=O)C(O)C(=O)OCO[C]=O, 402.1
C-O: CC(=O)OC[O] + CC(=O)C(O)[C]=O, 399.5
C-O: [CH2]OC(C)=O + CC(=O)C(O)C([O])=O, 380.6
C-O: CC([O])=O + [CH2]OC(=O)C(O)C(C)=O, 376.4
C-O: CC(=O)[CH]C(=O)OCOC(C)=O + [OH], 366.2
C-C: CC(=O)OCOC(=O)C(O)[C]=O + [CH3], 363.0
C-H: CC(=O)OCOC(=O)[C](O)C(C)=O + [H], 327.8
C-C: CC(=O)OCO[C]=O + CC(=O)[CH]O, 300.5
C-C: CC(=O)OCOC(=O)[CH]O + C[C]=O, 283.1